Reaction thermochemistry, calculated (isolated molecules, 298.15 K, ±0.7 kcal/mol)

| reaction | type | ΔH (kcal/mol) |
| --- | --- | --- |
| BrCC=NCCc1ccccc1 + hydrogen, [H][H] -> BrCCNCCc1ccccc1 | hydrogenation of the C=N bond | -21.6 |
| O=S(=O)(CF)NCCO -> C=CNS(=O)(=O)CF + water, O | loss of water | 7.6 |
| C#CCNC(=O)c1cccc(F)c1 + chlorine, ClCl -> C#CCNC(=O)c1cc(F)ccc1Cl + hydrogen chloride, Cl | chlorination of the aromatic ring | -26.2 |
| COC(=O)c1cc(S)cc(CN)c1 + methane, C -> methylamine, CN + COC(=O)c1cc(C)cc(S)c1 | exchange of groups with methane | 4.2 |